Calculated reaction energies (gas phase, 298.15 K, from a machine-learned potential, ±0.03 eV)

reaction: type, reaction enthalpy (eV), Gibbs energy of reaction (eV)
ClCOc1cc(Cc2ccccc2)ccn1 + Cl -> COc1cc(Cc2ccccc2)ccn1 + ClCl: reverse of the chlorination of a saturated carbon, 1.284, 1.249
COc1cc(Cc2ccccc2[N+](=O)[O-])ccn1 + O -> COc1cc(Cc2ccccc2)ccn1 + O[N+](=O)[O-]: reverse of the nitration of the aromatic ring with nitric acid, 1.218, 1.131
COc1cc(Cc2ccccc2Cl)ccn1 + Cl -> COc1cc(Cc2ccccc2)ccn1 + ClCl: reverse of the chlorination of the aromatic ring, 1.294, 1.252
COc1nccc(Cc2ccccc2)c1[N+](=O)[O-] + O -> COc1cc(Cc2ccccc2)ccn1 + O[N+](=O)[O-]: reverse of the nitration of the aromatic ring with nitric acid, 1.051, 0.990
COc1cc(C)ccn1 + Cc1ccccc1 -> COc1cc(Cc2ccccc2)ccn1 + C: reverse of the exchange of groups with methane, -0.101, 0.062
COc1nccc(Cc2ccccc2)c1Cl + Cl -> COc1cc(Cc2ccccc2)ccn1 + ClCl: reverse of the chlorination of the aromatic ring, 1.208, 1.179
COc1cc(C(Cl)c2ccccc2)ccn1 + Cl -> COc1cc(Cc2ccccc2)ccn1 + ClCl: reverse of the chlorination of a saturated carbon, 1.176, 1.145
COc1cc(N(C)C)c([N+](=O)[O-])cn1 + O -> COc1cc(N(C)C)ccn1 + O[N+](=O)[O-]: reverse of the nitration of the aromatic ring with nitric acid, 1.075, 0.985
CN(C)c1ccnc(OCCl)c1 + Cl -> COc1cc(N(C)C)ccn1 + ClCl: reverse of the chlorination of a saturated carbon, 1.307, 1.277
COc1cc(N(C)C)c(Cl)cn1 + Cl -> COc1cc(N(C)C)ccn1 + ClCl: reverse of the chlorination of the aromatic ring, 1.095, 1.042
COc1nccc(N(C)C)c1Cl + Cl -> COc1cc(N(C)C)ccn1 + ClCl: reverse of the chlorination of the aromatic ring, 1.024, 0.970
COc1nccc(N(C)C)c1[N+](=O)[O-] + O -> COc1cc(N(C)C)ccn1 + O[N+](=O)[O-]: reverse of the nitration of the aromatic ring with nitric acid, 0.924, 0.853
COc1cc(N(C)CCl)ccn1 + Cl -> COc1cc(N(C)C)ccn1 + ClCl: reverse of the chlorination of a saturated carbon, 1.400, 1.359
COc1cc(O)c(Cl)cn1 + Cl -> COc1cc(O)ccn1 + ClCl: reverse of the chlorination of the aromatic ring, 1.264, 1.238
COc1cc(O)c([N+](=O)[O-])cn1 + O -> COc1cc(O)ccn1 + O[N+](=O)[O-]: reverse of the nitration of the aromatic ring with nitric acid, 1.421, 1.341
COc1cc(O)cc([N+](=O)[O-])n1 + O -> COc1cc(O)ccn1 + O[N+](=O)[O-]: reverse of the nitration of the aromatic ring with nitric acid, 1.259, 1.202
Oc1ccnc(OCCl)c1 + Cl -> COc1cc(O)ccn1 + ClCl: reverse of the chlorination of a saturated carbon, 1.279, 1.253
COc1nccc(O)c1Cl + Cl -> COc1cc(O)ccn1 + ClCl: reverse of the chlorination of the aromatic ring, 1.244, 1.215
CS(=O)(=O)c1ccnc(OCCl)c1 + Cl -> COc1cc(S(C)(=O)=O)ccn1 + ClCl: reverse of the chlorination of a saturated carbon, 1.254, 1.219
COc1cc(S(C)(=O)=O)cc(Cl)n1 + Cl -> COc1cc(S(C)(=O)=O)ccn1 + ClCl: reverse of the chlorination of the aromatic ring, 1.294, 1.270
COc1cc(S(C)(=O)=O)c(Cl)cn1 + Cl -> COc1cc(S(C)(=O)=O)ccn1 + ClCl: reverse of the chlorination of the aromatic ring, 1.074, 1.043
COc1nccc(S(C)(=O)=O)c1[N+](=O)[O-] + O -> COc1cc(S(C)(=O)=O)ccn1 + O[N+](=O)[O-]: reverse of the nitration of the aromatic ring with nitric acid, 0.847, 0.778
COc1cc(S(=O)(=O)CCl)ccn1 + Cl -> COc1cc(S(C)(=O)=O)ccn1 + ClCl: reverse of the chlorination of a saturated carbon, 0.983, 0.955
COc1cc(S(C)(=O)=O)cc([N+](=O)[O-])n1 + O -> COc1cc(S(C)(=O)=O)ccn1 + O[N+](=O)[O-]: reverse of the nitration of the aromatic ring with nitric acid, 1.181, 1.120
COc1cc(S)c([N+](=O)[O-])cn1 + O -> COc1cc(S)ccn1 + O[N+](=O)[O-]: reverse of the nitration of the aromatic ring with nitric acid, 1.152, 1.077
COc1cc(S)cc([N+](=O)[O-])n1 + O -> COc1cc(S)ccn1 + O[N+](=O)[O-]: reverse of the nitration of the aromatic ring with nitric acid, 1.251, 1.194
COc1cc(S)cc(Cl)n1 + Cl -> COc1cc(S)ccn1 + ClCl: reverse of the chlorination of the aromatic ring, 1.322, 1.301
Sc1ccnc(OCCl)c1 + Cl -> COc1cc(S)ccn1 + ClCl: reverse of the chlorination of a saturated carbon, 1.273, 1.243
COc1nccc(S)c1Cl + Cl -> COc1cc(S)ccn1 + ClCl: reverse of the chlorination of the aromatic ring, 1.194, 1.160
COc1cc([N+](=O)[O-])c(Cl)cn1 + Cl -> COc1cc([N+](=O)[O-])ccn1 + ClCl: reverse of the chlorination of the aromatic ring, 0.930, 0.915
COc1nccc([N+](=O)[O-])c1[N+](=O)[O-] + O -> COc1cc([N+](=O)[O-])ccn1 + O[N+](=O)[O-]: reverse of the nitration of the aromatic ring with nitric acid, 0.689, 0.629
O=[N+]([O-])c1ccnc(OCCl)c1 + Cl -> COc1cc([N+](=O)[O-])ccn1 + ClCl: reverse of the chlorination of a saturated carbon, 1.241, 1.209
COc1cc([N+](=O)[O-])c([N+](=O)[O-])cn1 + O -> COc1cc([N+](=O)[O-])ccn1 + O[N+](=O)[O-]: reverse of the nitration of the aromatic ring with nitric acid, 0.814, 0.753
COc1nccc([N+](=O)[O-])c1Cl + Cl -> COc1cc([N+](=O)[O-])ccn1 + ClCl: reverse of the chlorination of the aromatic ring, 0.900, 0.882
COc1cc(N)ccn1 + 2 O -> COc1cc([N+](=O)[O-])ccn1 + 3 [H][H]: reverse of the reduction of the nitro group with hydrogen, 4.958, 4.815
COc1ccnc(-c2ccc(Cl)cc2)c1 + Cl -> COc1ccnc(-c2ccccc2)c1 + ClCl: reverse of the chlorination of the aromatic ring, 1.287, 1.265
COc1cc(-c2ccccc2)ncc1[N+](=O)[O-] + O -> COc1ccnc(-c2ccccc2)c1 + O[N+](=O)[O-]: reverse of the nitration of the aromatic ring with nitric acid, 1.025, 0.967
COc1ccnc(-c2ccccc2)c1Cl + Cl -> COc1ccnc(-c2ccccc2)c1 + ClCl: reverse of the chlorination of the aromatic ring, 1.046, 1.017
ClCOc1ccnc(-c2ccccc2)c1 + Cl -> COc1ccnc(-c2ccccc2)c1 + ClCl: reverse of the chlorination of a saturated carbon, 1.286, 1.256
COc1cc(-c2ccccc2)nc([N+](=O)[O-])c1 + O -> COc1ccnc(-c2ccccc2)c1 + O[N+](=O)[O-]: reverse of the nitration of the aromatic ring with nitric acid, 1.295, 1.234
COc1ccnc(C(N)=O)c1 -> COc1ccnc(C#N)c1 + O: reverse of the addition of water to the C≡N bond, 1.094, 0.600
N#Cc1cc(OCCl)ccn1 + Cl -> COc1ccnc(C#N)c1 + ClCl: reverse of the chlorination of a saturated carbon, 1.237, 1.211
COc1cc(C#N)ncc1Cl + Cl -> COc1ccnc(C#N)c1 + ClCl: reverse of the chlorination of the aromatic ring, 1.141, 1.120
COc1ccnc(C#N)c1Cl + Cl -> COc1ccnc(C#N)c1 + ClCl: reverse of the chlorination of the aromatic ring, 1.080, 1.056
COc1cc(C#N)ncc1[N+](=O)[O-] + O -> COc1ccnc(C#N)c1 + O[N+](=O)[O-]: reverse of the nitration of the aromatic ring with nitric acid, 0.912, 0.861
COc1ccnc(C#N)c1[N+](=O)[O-] + O -> COc1ccnc(C#N)c1 + O[N+](=O)[O-]: reverse of the nitration of the aromatic ring with nitric acid, 0.781, 0.740
COc1cc(C(C)(C)C)ncc1[N+](=O)[O-] + O -> COc1ccnc(C(C)(C)C)c1 + O[N+](=O)[O-]: reverse of the nitration of the aromatic ring with nitric acid, 1.033, 0.978
CC(C)(C)c1cc(OCCl)ccn1 + Cl -> COc1ccnc(C(C)(C)C)c1 + ClCl: reverse of the chlorination of a saturated carbon, 1.281, 1.250
COc1cc([N+](=O)[O-])nc(C(C)(C)C)c1 + O -> COc1ccnc(C(C)(C)C)c1 + O[N+](=O)[O-]: reverse of the nitration of the aromatic ring with nitric acid, 1.318, 1.258
CC + COc1ccnc(C(C)C)c1 -> COc1ccnc(C(C)(C)C)c1 + C: reverse of the exchange of groups with methane, -0.186, -0.115
COc1ccnc(C(C)(C)CCl)c1 + Cl -> COc1ccnc(C(C)(C)C)c1 + ClCl: reverse of the chlorination of a saturated carbon, 1.278, 1.248
COc1ccnc(C(C)(C)C)c1Cl + Cl -> COc1ccnc(C(C)(C)C)c1 + ClCl: reverse of the chlorination of the aromatic ring, 0.984, 0.955
COc1cc(Cl)nc(C(C)(C)C)c1 + Cl -> COc1ccnc(C(C)(C)C)c1 + ClCl: reverse of the chlorination of the aromatic ring, 1.373, 1.349
COc1ccnc(C(F)(F)F)c1[N+](=O)[O-] + O -> COc1ccnc(C(F)(F)F)c1 + O[N+](=O)[O-]: reverse of the nitration of the aromatic ring with nitric acid, 0.750, 0.696
COc1ccnc(C(F)(F)F)c1Cl + Cl -> COc1ccnc(C(F)(F)F)c1 + ClCl: reverse of the chlorination of the aromatic ring, 0.985, 0.958
FC(F)(F)c1cc(OCCl)ccn1 + Cl -> COc1ccnc(C(F)(F)F)c1 + ClCl: reverse of the chlorination of a saturated carbon, 1.247, 1.213
COc1cc(C(F)(F)F)ncc1Cl + Cl -> COc1ccnc(C(F)(F)F)c1 + ClCl: reverse of the chlorination of the aromatic ring, 1.146, 1.125
COc1cc([N+](=O)[O-])nc(C(F)(F)F)c1 + O -> COc1ccnc(C(F)(F)F)c1 + O[N+](=O)[O-]: reverse of the nitration of the aromatic ring with nitric acid, 1.181, 1.121
COc1ccnc(C(N)=O)c1[N+](=O)[O-] + O -> COc1ccnc(C(N)=O)c1 + O[N+](=O)[O-]: reverse of the nitration of the aromatic ring with nitric acid, 0.774, 0.712
COc1ccnc(C(N)=O)c1Cl + Cl -> COc1ccnc(C(N)=O)c1 + ClCl: reverse of the chlorination of the aromatic ring, 0.852, 0.827
COc1ccnc(C(=O)O)c1 + N -> COc1ccnc(C(N)=O)c1 + O: reverse of the hydrolysis of the C(=O)-N bond, -0.144, -0.164
NC(=O)c1cc(OCCl)ccn1 + Cl -> COc1ccnc(C(N)=O)c1 + ClCl: reverse of the chlorination of a saturated carbon, 1.246, 1.217
COc1cc(C(N)=O)ncc1[N+](=O)[O-] + O -> COc1ccnc(C(N)=O)c1 + O[N+](=O)[O-]: reverse of the nitration of the aromatic ring with nitric acid, 0.971, 0.917
COc1cc(Cl)nc(C(N)=O)c1 + Cl -> COc1ccnc(C(N)=O)c1 + ClCl: reverse of the chlorination of the aromatic ring, 1.313, 1.292
CCCc1cc(OC)ccn1 -> COc1ccnc(C2CC2)c1 + [H][H]: reverse of the opening of the three-membered ring with hydrogen, 1.480, 1.145
COc1ccnc(C2CC2Cl)c1 + Cl -> COc1ccnc(C2CC2)c1 + ClCl: reverse of the chlorination of a saturated carbon, 1.242, 1.218
COc1ccnc(C2(Cl)CC2)c1 + Cl -> COc1ccnc(C2CC2)c1 + ClCl: reverse of the chlorination of a saturated carbon, 1.247, 1.203
COc1cc(C2CC2)ncc1[N+](=O)[O-] + O -> COc1ccnc(C2CC2)c1 + O[N+](=O)[O-]: reverse of the nitration of the aromatic ring with nitric acid, 0.962, 0.904
COc1ccnc(C2CC2)c1[N+](=O)[O-] + O -> COc1ccnc(C2CC2)c1 + O[N+](=O)[O-]: reverse of the nitration of the aromatic ring with nitric acid, 1.006, 0.958
COc1ccnc(C(C)C)c1 -> COc1ccnc(C2CC2)c1 + [H][H]: reverse of the opening of the three-membered ring with hydrogen, 1.541, 1.199
COc1ccnc(C2CC2)c1Cl + Cl -> COc1ccnc(C2CC2)c1 + ClCl: reverse of the chlorination of the aromatic ring, 1.152, 1.124
COc1cc(Cl)nc(C2CC2)c1 + Cl -> COc1ccnc(C2CC2)c1 + ClCl: reverse of the chlorination of the aromatic ring, 1.281, 1.260